**Electron affinities of radicals (computed, isolated molecules, 298.15 K, machine-learned potential, ±0.5 kcal/mol)**

radical	anion	electron affinity (kcal/mol)
CC(=O)C=C([O])Cl	CC(=O)C=C([O-])Cl	80.4
[CH2]C(=O)OC=C(C)O	[CH2-]C(=O)OC=C(C)O	52.7
C=C[N]C(C=C)CC#N	C=C[N-]C(C=C)CC#N	43.4
C=CNC([CH]C#N)C=C	C=CNC(C=C)[CH-]C#N	42.5